# Bond lengths and angles of C[S@](=O)C[C@@H](Cl)B(O)O, computed (gas phase, atoms numbered as in the SMILES, hydrogens last)

bond	length (Å)
C1-S2	1.791
S2=O3	1.493
S2-C4	1.807
C4-C5	1.530
C5-Cl6	1.806
C5-B7	1.614
B7-O8	1.355
B7-O9	1.343

angle	value (degrees)
C1-S2-O3	106.1
C1-S2-C4	96.4
O3-S2-C4	107.5
S2-C4-C5	110.5
C4-C5-Cl6	108.1
C4-C5-B7	114.8
Cl6-C5-B7	110.5
C5-B7-O8	121.2
C5-B7-O9	120.7
O8-B7-O9	118.1